Conformers, calculated (isolated molecules, atoms numbered as in the SMILES, hydrogens last, machine-learned potential, ±0.4 kJ/mol):

**CO[C@@H]1CN[C@@H](NC(=O)N2CC[C@H]3CC[C@@H]3C2)[C@H]1OC(F)(F)F**

| conformer | shape | ΔE (kJ/mol) |
| --- | --- | --- |
| 1 | C1-O2-C3-C4 -167°; N5-C6-N7-C8 -178°; C6-N7-C8-O9 12°; N7-C8-N10-C11 13°; C6-C18-O19-C20 -152° | 0.00 |
| 2 | C1-O2-C3-C4 -166°; N5-C6-N7-C8 -68°; C6-N7-C8-O9 -7°; N7-C8-N10-C11 1°; C6-C18-O19-C20 -147° | 1.09 |
| 3 | C1-O2-C3-C4 -166°; N5-C6-N7-C8 -70°; C6-N7-C8-O9 -9°; N7-C8-N10-C11 -179°; C6-C18-O19-C20 -146° | 5.18 |
| 4 | C1-O2-C3-C4 -82°; N5-C6-N7-C8 178°; C6-N7-C8-O9 21°; N7-C8-N10-C11 -174°; C6-C18-O19-C20 -145° | 11.91 |
| 5 | C1-O2-C3-C4 -168°; N5-C6-N7-C8 -170°; C6-N7-C8-O9 -7°; N7-C8-N10-C11 180°; C6-C18-O19-C20 -124° | 13.98 |

**CO[C@@H]1CN[C@@H](NC(=O)N2CC[C@H]3CC[C@H]3C2)[C@@H]1OC(F)(F)F**

| conformer | shape | ΔE (kJ/mol) |
| --- | --- | --- |
| 1 | C1-O2-C3-C4 -170°; N5-C6-N7-C8 63°; C6-N7-C8-O9 6°; N7-C8-N10-C11 13°; C6-C18-O19-C20 91°; hydrogen bond N5-H···O9 2.28 Å | 0.00 |
| 2 | C1-O2-C3-C4 -83°; N5-C6-N7-C8 56°; C6-N7-C8-O9 12°; N7-C8-N10-C11 -174°; C6-C18-O19-C20 152° | 2.32 |
| 3 | C1-O2-C3-C4 -175°; N5-C6-N7-C8 -167°; C6-N7-C8-O9 -14°; N7-C8-N10-C11 -1°; C6-C18-O19-C20 100° | 4.15 |
| 4 | C1-O2-C3-C4 -85°; N5-C6-N7-C8 56°; C6-N7-C8-O9 14°; N7-C8-N10-C11 -15°; C6-C18-O19-C20 160° | 7.46 |
| 5 | C1-O2-C3-C4 -158°; N5-C6-N7-C8 -164°; C6-N7-C8-O9 -11°; N7-C8-N10-C11 -177°; C6-C18-O19-C20 144° | 11.36 |

**CO[C@@H]1CN[C@@H](NC(=O)NC2CCCCC2)[C@@H]1S**

| conformer | shape | ΔE (kJ/mol) |
| --- | --- | --- |
| 1 | C1-O2-C3-C4 -150°; N5-C6-N7-C8 56°; C6-N7-C8-O9 6°; N7-C8-N10-C11 -171°; C8-N10-C11-C12 75°; N10 on C11 axial; hydrogen bond N5-H···O9 2.23 Å | 0.00 |
| 2 | C1-O2-C3-C4 -160°; N5-C6-N7-C8 58°; C6-N7-C8-O9 8°; N7-C8-N10-C11 -174°; C8-N10-C11-C12 61°; N10 on C11 equatorial; hydrogen bond N5-H···O9 2.26 Å | 7.03 |
| 3 | C1-O2-C3-C4 -73°; N5-C6-N7-C8 61°; C6-N7-C8-O9 7°; N7-C8-N10-C11 -16°; C8-N10-C11-C12 171°; N10 on C11 axial | 10.89 |
| 4 | C1-O2-C3-C4 -167°; N5-C6-N7-C8 -171°; C6-N7-C8-O9 -12°; N7-C8-N10-C11 170°; C8-N10-C11-C12 67°; N10 on C11 equatorial | 12.47 |
| 5 | C1-O2-C3-C4 -83°; N5-C6-N7-C8 62°; C6-N7-C8-O9 153°; N7-C8-N10-C11 -171°; C8-N10-C11-C12 158°; hydrogen bond N10-H···N5 2.03 Å | 13.96 |

**CO[C@@H]1CN[C@H](NC(=O)NC2CCCCC2)[C@@H]1S**

| conformer | shape | ΔE (kJ/mol) |
| --- | --- | --- |
| 1 | C1-O2-C3-C4 -171°; N5-C6-N7-C8 68°; C6-N7-C8-O9 177°; N7-C8-N10-C11 -175°; C8-N10-C11-C12 -162°; N10 on C11 equatorial; hydrogen bond N10-H···N5 2.24 Å | 0.00 |
| 2 | C1-O2-C3-C4 -171°; N5-C6-N7-C8 169°; C6-N7-C8-O9 10°; N7-C8-N10-C11 -169°; C8-N10-C11-C12 -163°; N10 on C11 equatorial | 4.09 |
| 3 | C1-O2-C3-C4 -69°; N5-C6-N7-C8 65°; C6-N7-C8-O9 12°; N7-C8-N10-C11 -173°; C8-N10-C11-C12 61°; N10 on C11 equatorial | 8.16 |
| 4 | C1-O2-C3-C4 -70°; N5-C6-N7-C8 171°; C6-N7-C8-O9 -15°; N7-C8-N10-C11 -172°; C8-N10-C11-C12 -159°; N10 on C11 equatorial | 9.08 |
| 5 | C1-O2-C3-C4 -168°; N5-C6-N7-C8 173°; C6-N7-C8-O9 -12°; N7-C8-N10-C11 172°; C8-N10-C11-C12 -159°; N10 on C11 axial | 11.21 |

**CO[C@@H]1CN[C@H](NC(=O)NC2CCCCC2)[C@H]1S**

| conformer | shape | ΔE (kJ/mol) |
| --- | --- | --- |
| 1 | C1-O2-C3-C4 -174°; N5-C6-N7-C8 75°; C6-N7-C8-O9 156°; N7-C8-N10-C11 -171°; C8-N10-C11-C12 -162°; N10 on C11 axial; hydrogen bond N10-H···N5 2.10 Å | 0.00 |
| 2 | C1-O2-C3-C4 -80°; N5-C6-N7-C8 76°; C6-N7-C8-O9 154°; N7-C8-N10-C11 -175°; C8-N10-C11-C12 155°; N10 on C11 equatorial; hydrogen bond N10-H···N5 2.13 Å | 0.86 |
| 3 | C1-O2-C3-C4 -75°; N5-C6-N7-C8 141°; C6-N7-C8-O9 13°; N7-C8-N10-C11 -166°; C8-N10-C11-C12 -166°; N10 on C11 axial | 11.68 |
| 4 | C1-O2-C3-C4 -169°; N5-C6-N7-C8 169°; C6-N7-C8-O9 -9°; N7-C8-N10-C11 172°; C8-N10-C11-C12 -159°; N10 on C11 axial | 12.10 |
| 5 | C1-O2-C3-C4 -177°; N5-C6-N7-C8 -64°; C6-N7-C8-O9 11°; N7-C8-N10-C11 -170°; C8-N10-C11-C12 -67°; N10 on C11 equatorial; hydrogen bond N5-H···O9 2.23 Å | 15.53 |

**CO[C@@H]1CN[C@@H](O)c2c(NC(C)=O)cccc21**

| conformer | shape | ΔE (kJ/mol) |
| --- | --- | --- |
| 1 | C1-O2-C3-C4 -175°; N5-C6-O7-H26 -37°; C8-C9-N10-C11 -158°; C9-N10-C11-C12 180°; hydrogen bond N10-H···O7 1.98 Å | 0.00 |
| 2 | C1-O2-C3-C4 -80°; N5-C6-O7-H26 -41°; C8-C9-N10-C11 -164°; C9-N10-C11-C12 -174°; hydrogen bond N10-H···O7 2.00 Å | 5.38 |
| 3 | C1-O2-C3-C4 -78°; N5-C6-O7-H26 51°; C8-C9-N10-C11 -156°; C9-N10-C11-C12 179°; hydrogen bond N10-H···O7 1.95 Å | 10.62 |
| 4 | C1-O2-C3-C4 59°; N5-C6-O7-H26 51°; C8-C9-N10-C11 -157°; C9-N10-C11-C12 179°; hydrogen bond N10-H···O7 1.95 Å | 14.06 |
| 5 | C1-O2-C3-C4 66°; N5-C6-O7-H26 -41°; C8-C9-N10-C11 -158°; C9-N10-C11-C12 180°; hydrogen bond N10-H···O7 2.07 Å | 14.94 |